# Calculated bond strengths of CCOc1cn[nH]n1 (isolated molecules, 298.15 K, from a machine-learned potential, ±0.02 eV)

bond	radicals formed	bond dissociation enthalpy (eV)
C-H	CCOc1[c]n[nH]n1 + hydrogen atom ([H])	5.242
C-O	CC[O] + [c]1cn[nH]n1	4.724
C-H	[CH2]COc1cn[nH]n1 + hydrogen atom ([H])	4.461
N-H	CCOC1=N[N]N=C1 + hydrogen atom ([H])	4.291
C-H	C[CH]Oc1cn[nH]n1 + hydrogen atom ([H])	4.228
C-C	methyl radical ([CH3]) + [CH2]Oc1cn[nH]n1	3.907
C-O	ethyl radical ([CH2]C) + [O]c1cn[nH]n1	2.989